Enthalpies of isomers of C12H16F3NSi (calculated, gas phase, 298.15 K, from a machine-learned potential, ±3 kJ/mol)

isomer,relative enthalpy (kJ/mol)
C[Si](C)(C)[C@H]1CN1c1ccc(C(F)(F)F)cc1,71.7
C[Si](C)(C)C/N=C/c1ccc(C(F)(F)F)cc1,0.0
C[Si](C)(C)[C@H]1N[C@@H]1c1ccc(C(F)(F)F)cc1,56.3